# Computed tautomeric equilibria (gas phase, 298.15 K, ±1.9 kJ/mol)

| tautomer A | tautomer B | ΔH (A to B) (kJ/mol) | ΔG (A to B) (kJ/mol) | B at equilibrium (%) |
| --- | --- | --- | --- | --- |
| C=C(O)Nc1nc(C)co1 | CC(=O)Nc1nc(C)co1 | -79.4 | -80.9 | >99 |
| C=C(O)N=c1[nH]c(C)co1 | CC(=O)Nc1nc(C)co1 | -118.2 | -120.5 | >99 |
| CC(O)=Nc1nc(C)co1 | CC(=O)Nc1nc(C)co1 | -5.4 | -8.3 | 97 |
| CC(=O)N=c1[nH]c(C)co1 | CC(=O)Nc1nc(C)co1 | -12.7 | -13.5 | >99 |
| S=c1[nH]ccs1 | Sc1nccs1 | 10.6 | 8.2 | 3 |